## Proton affinities (calculated, gas phase, 298.15 K, ±3 kJ/mol)

### O=C(OC[N+](=O)[O-])c1cccc(CO)c1

ion formed: atom, proton affinity (kJ/mol)
- O=[N+]([O-])COC(=[OH+])c1cccc(CO)c1: O, 819
- O=C(OC[N+](=O)[O-])c1cccc(C[OH2+])c1: O, 786

### O=C(OC[N+](=O)[O-])c1cccc(S)c1

- O=[N+]([O-])COC(=[OH+])c1cccc(S)c1: O, 806
- O=C(OC[N+](=O)[O-])c1cccc([SH2+])c1: S, 768

### O=C(OC[N+](=O)[O-])c1ccccc1

- O=[N+]([O-])COC(=[OH+])c1ccccc1: O, 809

### O=C(OCc1ccccc1)c1cccc(Br)c1

- [OH+]=C(OCc1ccccc1)c1cccc(Br)c1: O, 859
- O=C([OH+]Cc1ccccc1)c1cccc(Br)c1: O, 772

### O=C(OCc1ccccc1)c1cccc(CO)c1

- OCc1cccc(C(=[OH+])OCc2ccccc2)c1: O, 878
- O=C(OCc1ccccc1)c1cccc(C[OH2+])c1: O, 799
- O=C([OH+]Cc1ccccc1)c1cccc(CO)c1: O, 799

### O=C(OCc1ccccc1)c1cccc(Cl)c1

- [OH+]=C(OCc1ccccc1)c1cccc(Cl)c1: O, 858
- O=C([OH+]Cc1ccccc1)c1cccc(Cl)c1: O, 772

### O=C(OCc1ccccc1)c1cccc(O)c1

- Oc1cccc(C(=[OH+])OCc2ccccc2)c1: O, 871
- O=C([OH+]Cc1ccccc1)c1cccc(O)c1: O, 786
- O=C(OCc1ccccc1)c1cccc([OH2+])c1: O, 744

### O=C(OCc1ccccc1)c1cccc(S)c1

- [OH+]=C(OCc1ccccc1)c1cccc(S)c1: O, 858
- O=C(OCc1ccccc1)c1cccc([SH2+])c1: S, 791
- O=C([OH+]Cc1ccccc1)c1cccc(S)c1: O, 781

### O=CCOC(=O)c1cccc(-c2ccccc2)c1

- O=CCOC(=[OH+])c1cccc(-c2ccccc2)c1: O, 852
- O=CC[OH+]C(=O)c1cccc(-c2ccccc2)c1: O, 789

### O=CCOC(=O)c1cccc(C(=O)O)c1

- O=CCOC(=[OH+])c1cccc(C(=O)O)c1: O, 841
- O=CCOC(=O)c1cccc(C(O)=[OH+])c1: O, 825
- O=CC[OH+]C(=O)c1cccc(C(=O)O)c1: O, 768

### O=CCOC(=O)c1cccc(C(F)(F)F)c1

- O=CCOC(=[OH+])c1cccc(C(F)(F)F)c1: O, 829
- O=CC[OH+]C(=O)c1cccc(C(F)(F)F)c1: O, 758

### O=CCOC(=O)c1cccc(C2CC2)c1

- O=CCOC(=[OH+])c1cccc(C2CC2)c1: O, 860